**Calculated bond lengths and angles of COC/C=C\c1cccc(C(F)(F)F)c1 (gas phase, atoms numbered as in the SMILES, hydrogens last)**

{"bond": "C1-O2", "length_angstrom": 1.412}
{"bond": "O2-C3", "length_angstrom": 1.418}
{"bond": "C3-C4", "length_angstrom": 1.496}
{"bond": "C4=C5", "length_angstrom": 1.340}
{"bond": "C5-C6", "length_angstrom": 1.471}
{"bond": "C6:C7", "length_angstrom": 1.400}
{"bond": "C7:C8", "length_angstrom": 1.387}
{"bond": "C8:C9", "length_angstrom": 1.392}
{"bond": "C9:C10", "length_angstrom": 1.388}
{"bond": "C10-C11", "length_angstrom": 1.499}
{"bond": "C11-F12", "length_angstrom": 1.343}
{"bond": "C11-F13", "length_angstrom": 1.335}
{"bond": "C11-F14", "length_angstrom": 1.339}
{"bond": "C10:C15", "length_angstrom": 1.391}
{"bond": "C15:C6", "length_angstrom": 1.395}

{"angle": "C1-O2-C3", "value_degrees": 110.9}
{"angle": "O2-C3-C4", "value_degrees": 109.6}
{"angle": "C3-C4-C5", "value_degrees": 125.2}
{"angle": "C4-C5-C6", "value_degrees": 126.5}
{"angle": "C5-C6-C7", "value_degrees": 119.5}
{"angle": "C5-C6-C15", "value_degrees": 121.9}
{"angle": "C7-C6-C15", "value_degrees": 118.6}
{"angle": "C6-C7-C8", "value_degrees": 121.0}
{"angle": "C7-C8-C9", "value_degrees": 120.2}
{"angle": "C8-C9-C10", "value_degrees": 119.0}
{"angle": "C9-C10-C11", "value_degrees": 121.0}
{"angle": "C9-C10-C15", "value_degrees": 121.1}
{"angle": "C11-C10-C15", "value_degrees": 117.9}
{"angle": "C10-C11-F12", "value_degrees": 111.5}